**Calculated bonds broken and formed (isolated molecules, 298.15 K, bond dissociation enthalpies in kcal/mol, ±0.6 kcal/mol)**

c1ccc(Cc2ccco2)cc1 + F -> Fc1cccc(Cc2ccco2)c1 + [H][H]: ΔH 18.3 kcal/mol
  broken: C-H in c1ccc(Cc2ccco2)cc1 112.6, F-H in F 136.3
  formed: C-F in Fc1cccc(Cc2ccco2)c1 126.5, H-H in [H][H] 104.1